Computed geometry (gas phase, Å, at the energy minimum)

CS(=O)(=O)CC(O)(O)Cl, C3H7ClO4S:

16
C3H7ClO4S
H -1.933 1.767 -0.609
O -0.052 -0.987 -1.692
C 1.205 -0.310 0.911
C -1.250 1.288 -1.304
Cl 1.783 1.335 0.263
O -2.318 -0.982 -0.676
H -0.754 0.477 1.384
O 1.528 -0.388 2.232
H 2.475 -0.556 2.288
O 1.836 -1.298 0.222
S -1.025 -0.387 -0.811
H -1.699 1.227 -2.293
H -0.290 1.790 -1.340
C -0.315 -0.349 0.829
H -0.643 -1.291 1.269
H 1.451 -1.337 -0.671

Rotational constants (GHz): 1.989, 0.879, 0.780

CS(=O)(=O)CC(O)(O)F, C3H7FO4S:

16
C3H7FO4S
H 0.258 0.079 -1.675
H -0.575 1.254 1.549
O -1.757 1.594 -1.244
O 0.927 0.126 1.748
F -1.758 -0.289 -0.027
H 0.905 -2.333 -0.751
C 0.726 -2.001 0.267
C -1.113 0.933 -0.244
H -0.323 -2.066 0.534
O -1.175 1.661 0.902
H 0.851 1.538 -0.853
S 1.270 -0.334 0.424
C 0.294 0.611 -0.727
H -2.502 2.058 -0.846
H 1.345 -2.565 0.961
O 2.628 -0.264 -0.019

Rotational constants (GHz): 2.619, 0.987, 0.959

CS(=O)(=O)CC(O)(O)OC(F)(F)F, C4H7F3O5S:

20
C4H7F3O5S
H 0.202 -1.607 -1.067
H -1.647 0.341 1.300
H 2.226 -0.632 0.638
C 0.883 0.155 -0.818
F -0.444 1.296 -2.911
O -0.404 -2.078 0.627
C -1.146 1.013 -1.811
O 0.738 -0.972 -1.573
H -1.766 -0.742 2.722
C -1.117 -0.089 2.142
O -0.377 0.886 -0.713
C 1.281 -0.092 0.630
O 1.851 0.949 -1.366
H 1.401 0.850 1.159
S 0.171 -1.137 1.557
F -1.860 -0.080 -2.066
F -1.995 2.007 -1.595
H 1.786 0.872 -2.324
H -0.684 0.675 2.781
O 0.902 -1.615 2.688

Rotational constants (GHz): 1.271, 0.489, 0.435

CS(=O)(=O)CC(O)(O)[N+](=O)[O-], C3H7NO6S:

18
C3H7NO6S
S -1.009 -1.068 0.834
H -0.505 -0.608 -1.432
H -0.291 1.409 1.443
H 1.267 -1.652 0.913
C 0.336 -2.202 0.834
H 2.204 1.154 -0.187
O 0.033 1.937 0.692
O -0.622 2.130 -2.227
O -2.213 -1.793 0.581
H -1.709 0.484 -0.721
C -0.745 0.006 -0.567
H 0.293 -2.795 -0.075
N 0.380 2.001 -1.553
O 1.446 2.565 -1.720
H 0.175 -2.833 1.705
O -0.903 -0.246 2.015
C 0.319 1.060 -0.321
O 1.543 0.450 -0.213

Rotational constants (GHz): 2.050, 0.619, 0.588

C[S@@](=O)C(O)(O)CB(O)O, C3H9BO5S:

19
C3H9BO5S
O 0.310 -2.086 -2.098
B 0.230 -0.734 -2.144
C 0.468 0.211 -0.886
H 0.493 -2.391 -1.203
S 0.574 0.580 1.936
H -0.094 1.132 -1.025
H -0.121 -0.756 -4.042
H 0.567 -1.975 1.461
H 0.175 2.638 0.809
C 0.088 -0.409 0.429
H 1.529 0.473 -0.853
H -1.466 -0.737 1.465
H -1.353 1.822 1.292
H -0.342 2.651 2.514
O -1.275 -0.601 0.519
O -0.026 -0.118 -3.330
C -0.339 2.080 1.589
O 0.802 -1.613 0.597
O -0.218 -0.167 2.971

Rotational constants (GHz): 2.309, 0.677, 0.594

C[S@@](=O)C(O)(O)CC(F)F, C4H8F2O3S:

18
C4H8F2O3S
S 1.184 0.285 1.041
F -3.256 0.375 -0.251
F -1.765 0.544 1.339
O 0.473 1.771 -0.991
H -0.259 -1.498 1.692
H 1.424 -1.704 2.241
H -1.133 -1.078 -0.557
H -1.289 0.095 -1.867
C 0.788 -1.425 1.405
H 2.110 -0.301 -1.093
C -1.989 0.782 0.011
O 1.211 -0.366 -1.479
C -1.027 -0.027 -0.816
O 2.626 0.286 0.621
H 1.400 2.032 -1.005
H -1.925 1.854 -0.150
C 0.411 0.411 -0.677
H 1.017 -2.035 0.535

Rotational constants (GHz): 1.859, 0.815, 0.700